**Reaction enthalpies from bond strengths, calculated (gas phase, 298.15 K, bond dissociation enthalpies in kcal/mol, machine-learned potential, ±0.6 kcal/mol)**

CN(C)CNC(=O)c1ccccc1 + hydrogen ([H][H]) → CN(C)CNC=O + benzene (c1ccccc1): ΔH -1.1 kcal/mol
  broken: C-C in CN(C)CNC(=O)c1ccccc1 100.5, H-H in hydrogen ([H][H]) 104.1
  formed: C-H in CN(C)CNC=O 93.1, C-H in benzene (c1ccccc1) 112.6